Calculated positions (Å), relaxed positions (Å), forces (kcal/mol/Å, ±0.2) and work on the way back, half of force times distance (kcal/mol), distorted molecules. Atoms in the order of the SMILES, hydrogens last

C=C[C@@H]1CC[C@@H](C#N)C1=O

atom,x (Å),y (Å),z (Å),x0 (Å),y0 (Å),z0 (Å),Fx (kcal/mol/Å),Fy (kcal/mol/Å),Fz (kcal/mol/Å),work (kcal/mol)
C1,-2.158,-1.840,0.787,-2.168,-1.852,0.784,1.7,1.1,-17.9,0.0
C2,-1.625,-1.297,-0.323,-1.611,-1.329,-0.306,6.6,-16.2,61.9,0.8
C3,-0.285,-0.708,-0.337,-0.248,-0.717,-0.354,34.4,8.8,-31.9,0.9
C4,0.456,-0.407,0.921,0.466,-0.428,0.963,13.3,-36.1,50.5,1.5
C5,1.544,0.596,0.545,1.520,0.618,0.589,-43.1,59.0,58.9,2.5
C6,0.764,1.600,-0.366,0.760,1.554,-0.359,6.3,-34.4,0.4,0.8
C7,1.628,2.322,-1.279,1.595,2.317,-1.274,-37.9,-18.8,29.3,0.7
N8,2.309,2.883,-1.998,2.292,2.895,-1.992,31.9,23.8,-31.4,-0.2
C9,-0.243,0.639,-1.070,-0.237,0.625,-1.084,2.1,1.1,-11.1,0.1
O10,-0.871,0.898,-2.056,-0.888,0.922,-2.046,-3.0,4.7,-2.9,0.1
H11,-1.654,-1.919,1.742,-1.656,-1.872,1.736,2.3,5.2,-3.2,0.1
H12,-3.127,-2.296,0.726,-3.160,-2.279,0.748,-7.0,-2.1,1.3,0.1
H13,-2.120,-1.320,-1.233,-2.151,-1.328,-1.245,-23.0,0.8,-34.3,0.6
H14,0.387,-1.349,-0.974,0.402,-1.353,-0.971,-11.3,9.4,6.9,-0.1
H15,-0.252,-0.007,1.667,-0.242,-0.002,1.677,7.7,4.1,-5.4,0.0
H16,0.904,-1.330,1.427,0.902,-1.317,1.413,-13.1,26.0,-18.1,0.3
H17,1.941,1.160,1.458,1.930,1.143,1.448,-9.0,-22.0,-28.7,0.4
H18,2.331,0.141,0.054,2.345,0.150,0.051,35.9,-18.6,-26.8,0.2
H19,0.134,2.264,0.225,0.148,2.252,0.220,5.2,4.2,2.4,0.0

Sum of the work: 8.8 kcal/mol. Energy above the relaxed shape: 8.8 kcal/mol

O=C[C@@H]1C=C(c2ccc([N+](=O)[O-])cc2)C1

atom,x (Å),y (Å),z (Å),x0 (Å),y0 (Å),z0 (Å),Fx (kcal/mol/Å),Fy (kcal/mol/Å),Fz (kcal/mol/Å),work (kcal/mol)
O1,0.079,2.582,4.863,-0.066,2.475,4.771,-60.4,-84.2,-147.1,15.7
C2,-0.280,1.912,3.726,-0.269,1.918,3.721,34.2,77.2,111.7,0.1
C3,0.687,1.079,2.975,0.731,1.063,3.000,88.9,-29.4,93.6,3.4
C4,0.885,1.580,1.573,0.957,1.488,1.561,46.2,27.3,-7.6,0.5
C5,0.379,0.418,1.141,0.388,0.384,1.037,3.6,14.4,-157.6,8.0
C6,0.159,-0.049,-0.320,0.131,-0.101,-0.310,-78.7,-140.3,140.6,5.5
C7,0.368,0.553,-1.411,0.454,0.673,-1.432,119.7,245.4,-89.2,20.8
C8,0.160,0.258,-2.710,0.208,0.203,-2.709,-17.0,-113.8,-47.3,2.7
C9,-0.363,-1.119,-2.745,-0.367,-1.053,-2.855,32.5,125.7,-144.5,12.0
N10,-0.583,-1.536,-4.265,-0.631,-1.557,-4.207,-95.8,-247.4,343.1,14.8
O11,-0.328,-0.875,-5.048,-0.333,-0.836,-5.148,110.5,277.2,-311.4,20.7
O12,-1.081,-2.639,-4.379,-1.132,-2.667,-4.310,-18.5,-45.5,0.4,1.1
C13,-0.753,-1.866,-1.730,-0.701,-1.846,-1.770,-13.5,-40.9,-51.1,0.3
C14,-0.524,-1.351,-0.567,-0.449,-1.359,-0.495,42.5,16.4,221.5,9.5
C15,0.129,-0.268,2.359,0.099,-0.235,2.387,-77.0,212.2,1.6,4.7
H16,-1.259,2.010,3.122,-1.242,2.021,3.202,20.5,7.9,35.1,1.6
H17,1.736,0.827,3.756,1.616,0.920,3.616,-69.2,25.1,-57.0,9.3
H18,1.494,2.498,1.144,1.408,2.376,1.142,-42.2,-47.9,20.6,4.7
H19,0.993,1.697,-1.355,0.896,1.651,-1.297,-41.4,-70.0,7.1,3.8
H20,0.562,0.726,-3.681,0.444,0.786,-3.585,-22.1,-11.1,48.4,3.3
H21,-1.106,-2.813,-1.978,-1.147,-2.813,-1.932,-17.4,-34.9,3.4,0.4
H22,-0.656,-2.059,0.465,-0.702,-1.961,0.367,0.3,46.5,-68.0,5.6
H23,-0.848,-0.352,2.639,-0.954,-0.390,2.626,-68.4,-10.9,10.1,3.8
H24,0.550,-1.060,2.499,0.661,-1.138,2.622,122.7,-199.1,43.8,17.3

Sum of the work: 169.5 kcal/mol. Energy above the relaxed shape: 169.4 kcal/mol

CC/C=N/Cc1ccc(Cl)cc1

atom,x (Å),y (Å),z (Å),x0 (Å),y0 (Å),z0 (Å),Fx (kcal/mol/Å),Fy (kcal/mol/Å),Fz (kcal/mol/Å),work (kcal/mol)
C1,1.255,-2.062,-2.669,1.255,-2.062,-2.669,0.6,0.4,0.4,0.0
C2,2.376,-1.570,-1.769,2.376,-1.570,-1.769,-0.8,-0.7,0.0,0.0
C3,1.918,-1.110,-0.421,1.918,-1.110,-0.421,-0.1,0.7,0.5,0.0
N4,0.702,-1.146,-0.067,0.702,-1.146,-0.067,-7.2,8.3,1.8,0.0
C5,0.385,-0.650,1.263,0.385,-0.650,1.263,-3.8,36.1,15.9,0.0
C6,-0.611,0.602,1.281,-0.629,0.464,1.189,-36.3,-280.5,-188.8,28.4
C7,-0.479,1.612,1.960,-0.479,1.612,1.960,36.2,175.1,126.7,0.0
C8,-1.422,2.635,1.914,-1.422,2.635,1.914,-24.9,21.8,-4.4,0.0
C9,-2.520,2.501,1.080,-2.520,2.501,1.080,14.2,12.8,17.3,0.0
Cl10,-3.700,3.767,1.009,-3.700,3.767,1.009,-0.5,-0.2,-0.5,0.0
C11,-2.689,1.365,0.296,-2.689,1.365,0.296,3.3,-23.8,-11.6,0.0
C12,-1.743,0.352,0.355,-1.743,0.352,0.355,11.7,46.7,35.7,0.0
H13,0.742,-2.909,-2.220,0.742,-2.909,-2.220,-0.1,0.0,0.0,0.0
H14,0.516,-1.279,-2.824,0.516,-1.279,-2.824,-0.1,0.0,-0.1,0.0
H15,1.651,-2.365,-3.636,1.651,-2.365,-3.636,0.0,-0.2,-0.3,0.0
H16,3.127,-2.351,-1.621,3.127,-2.351,-1.621,0.2,0.0,0.0,0.0
H17,2.910,-0.738,-2.237,2.910,-0.738,-2.237,0.1,0.0,0.1,0.0
H18,2.694,-0.729,0.255,2.694,-0.729,0.255,0.1,0.2,0.1,0.0
H19,1.276,-0.300,1.798,1.276,-0.300,1.798,4.9,-4.6,0.5,0.0
H20,-0.037,-1.482,1.830,-0.037,-1.482,1.830,-4.4,4.0,-0.5,0.0
H21,0.383,1.715,2.606,0.383,1.715,2.606,0.6,4.1,2.9,0.0
H22,-1.305,3.527,2.513,-1.305,3.527,2.513,-1.0,-0.1,-0.7,0.0
H23,-3.552,1.282,-0.348,-3.552,1.282,-0.348,-0.9,0.8,-0.1,0.0
H24,-1.858,-0.531,-0.258,-1.858,-0.531,-0.258,8.3,-0.6,5.3,0.0

Sum of the work: 28.4 kcal/mol. Energy above the relaxed shape: 25.6 kcal/mol